Reaction thermochemistry, calculated (isolated molecules, 298.15 K, ±3 kJ/mol)

| reaction | ΔH (kJ/mol) |
| --- | --- |
| CN1CC(CCO)C1 -> C=CC1CN(C)C1 + O (water) | 43.7 |
| CN1CC(CCO)C1 + ClCl (chlorine) -> CN1CC(Cl)(CCO)C1 + Cl (hydrogen chloride) | -126.8 |
| CN1CC(CCO)C1 -> CN1CC(CC=O)C1 + [H][H] (hydrogen) | 76.6 |
| CN1CC(CCO)C1 + ClCl (chlorine) -> OCCC1CN(CCl)C1 + Cl (hydrogen chloride) | -115.9 |
| CC(=O)C(O)C=COC(F)(F)F + O (water) -> CC(=O)C(O)C(O)COC(F)(F)F | -56.3 |
| CC(=O)C(O)C=COC(F)(F)F + CO (methanol) -> COC(C)(O)C(O)C=COC(F)(F)F | -41.9 |
| CC(=O)C(O)C=COC(F)(F)F + Cl (hydrogen chloride) -> CC(=O)C(O)C(Cl)COC(F)(F)F | -60.2 |
| CC(=O)C(O)C=COC(F)(F)F + Cl (hydrogen chloride) -> CC(=O)C(O)CC(Cl)OC(F)(F)F | -66.2 |